Heats of reaction (computed, gas phase, 298.15 K, ±1.7 to 5 kJ/mol)

reaction,ΔH (kJ/mol),Gibbs energy of reaction (kJ/mol)
CC(=O)NCCC(C)O -> CC=CCNC(C)=O + O,63.6,9.5
CC(=O)NCC(Br)C(C)Br -> CC=CCNC(C)=O + BrBr,128.2,76.5
CCC(O)CNC(C)=O -> CC=CCNC(C)=O + O,52.8,1.1
CC(=O)NCC1CC=CCC1C -> CC=CCNC(C)=O + C=CC=C,163.8,96.7
CC(=O)NCC=CCCl + Cl -> CC=CCNC(C)=O + ClCl,115.4,112.4
C=CC + CCNC(C)=O -> CC=CCNC(C)=O + C,-17.9,-10.1
CCC(Cl)CNC(C)=O -> CC=CCNC(C)=O + Cl,72.4,25.8
CC(=O)NCCC(C)Br -> CC=CCNC(C)=O + Br,80.9,32.5
CCCOC + N=CN -> COCCC(=N)N + C,-34.3,-25.0
N=C(N)CCOCCl + Cl -> COCCC(=N)N + ClCl,131.9,128.5
COCCC(N)N -> COCCC(=N)N + [H][H],45.5,8.4
CCC(=N)N + COC -> COCCC(=N)N + C,-30.5,-22.1
COC(Cl)CC(=N)N + Cl -> COCCC(=N)N + ClCl,140.6,137.9
COC1(F)Cc2nnsc2C(NCC2CCc3nc(Cl)[nH]c32)C1 + Cl -> COC1(F)Cc2nnsc2C(NCC2CCc3nc[nH]c32)C1 + ClCl,106.5,102.2
FC1(OCCl)Cc2nnsc2C(NCC2CCc3nc[nH]c32)C1 + Cl -> COC1(F)Cc2nnsc2C(NCC2CCc3nc[nH]c32)C1 + ClCl,122.0,117.8
CC1CCc2nc[nH]c21 + CNC1CC(F)(OC)Cc2nnsc21 -> COC1(F)Cc2nnsc2C(NCC2CCc3nc[nH]c32)C1 + C,-30.9,-14.6
COC1(F)Cc2nnsc2C(NCC2c3[nH]cnc3CC2Cl)C1 + Cl -> COC1(F)Cc2nnsc2C(NCC2CCc3nc[nH]c32)C1 + ClCl,126.4,123.1
COC1(F)Cc2nnsc2C(NCC2CCc3nc([N+](=O)[O-])[nH]c32)C1 + O -> COC1(F)Cc2nnsc2C(NCC2CCc3nc[nH]c32)C1 + O[N+](=O)[O-],112.3,104.3
NCC(O)(O)CS -> NCC(=O)CS + O,47.2,-7.5
NCC(CS)=NO + O -> NCC(=O)CS + NO,46.3,37.6
NCC(=O)C(S)Cl + Cl -> NCC(=O)CS + ClCl,108.9,105.4
CN=C(CN)CS + O -> NCC(=O)CS + CN,0.8,-4.7
NC(Cl)C(=O)CS + Cl -> NCC(=O)CS + ClCl,139.4,134.6
COC(O)(CN)CS -> NCC(=O)CS + CO,54.4,-5.2
CCN + O=CCS -> NCC(=O)CS + C,-42.3,-35.1
NCC(O)CS -> NCC(=O)CS + [H][H],70.1,27.2
CCC(C)C=CCc1ccccc1 -> CC1CC1C=CCc1ccccc1 + [H][H],149.3,117.3
CC1CC1C=CCc1cccc([N+](=O)[O-])c1 + O -> CC1CC1C=CCc1ccccc1 + O[N+](=O)[O-],131.0,123.9
CC1CC1CCCc1ccccc1 -> CC1CC1C=CCc1ccccc1 + [H][H],116.9,82.4
CC1C(Cl)C1C=CCc1ccccc1 + Cl -> CC1CC1C=CCc1ccccc1 + ClCl,120.4,118.5
CC1CC1C(Br)CCc1ccccc1 -> CC1CC1C=CCc1ccccc1 + Br,82.5,36.1
C=CCc1ccccc1 + CC1CC1C -> CC1CC1C=CCc1ccccc1 + C,-23.3,-14.1
CC1CC1CC(O)Cc1ccccc1 -> CC1CC1C=CCc1ccccc1 + O,48.1,1.6
ClCC1CC1C=CCc1ccccc1 + Cl -> CC1CC1C=CCc1ccccc1 + ClCl,119.6,116.9
CCF + CSC=NOC(C)=O -> CSC=NOC(=O)CCF + C,-4.7,5.4
CSC=NOC(=O)CC(F)Cl + Cl -> CSC=NOC(=O)CCF + ClCl,127.1,122.4
CSCNOC(=O)CCF -> CSC=NOC(=O)CCF + [H][H],77.4,36.4
O=C(CCF)ON=CSCCl + Cl -> CSC=NOC(=O)CCF + ClCl,99.9,96.2
CS(=O)C=NOC(=O)CCF + O -> CSC=NOC(=O)CCF + OO,176.9,172.5
CCC(=O)ON=CSC + CF -> CSC=NOC(=O)CCF + C,-19.8,-14.7
CC(F)(F)F + CN=CCOC(C)=O -> CC(=O)OCC=NCC(F)(F)F + C,-1.2,9.0
CC(=O)OCC=NC(Cl)C(F)(F)F + Cl -> CC(=O)OCC=NCC(F)(F)F + ClCl,113.7,109.7
CC(=O)OCCNCC(F)(F)F -> CC(=O)OCC=NCC(F)(F)F + [H][H],96.8,58.8
CC(=O)O + OCC=NCC(F)(F)F -> CC(=O)OCC=NCC(F)(F)F + O,-3.8,4.3
O=C(CCl)OCC=NCC(F)(F)F + Cl -> CC(=O)OCC=NCC(F)(F)F + ClCl,93.8,89.7
CCN=CCOC(C)=O + FC(F)F -> CC(=O)OCC=NCC(F)(F)F + C,-28.9,-18.2
OCC(O)(Cl)Br + Cl -> OCC(O)Br + ClCl,113.3,110.2
CC(O)Br + CO -> OCC(O)Br + C,-31.4,-21.3
NC(O)CO + Br -> OCC(O)Br + N,-8.6,-11.6
C=C(O)Br + O -> OCC(O)Br,-51.2,-0.8
OC=CO + Br -> OCC(O)Br,-72.3,-25.1
CCO + OCBr -> OCC(O)Br + C,-41.2,-29.9
OC=CBr + O -> OCC(O)Br,-44.9,2.5
OC(Cl)C(O)Br + Cl -> OCC(O)Br + ClCl,126.7,124.2